**Heats of reaction (computed, isolated molecules, 298.15 K, ±3 kJ/mol)**

reaction: ΔH (kJ/mol), ΔG (kJ/mol)
- O=[N+]([O-])c1cncs1 + ClCl ⇌ O=[N+]([O-])c1cnc(Cl)s1 + Cl: -110, -108
- O=[N+]([O-])c1cncs1 + 3 [H][H] ⇌ Nc1cncs1 + 2 O: -467, -454
- C#Cc1cccc(N)n1 + ClCl ⇌ C#Cc1ccc(Cl)c(N)n1 + Cl: -124, -122
- C#Cc1cccc(N)n1 + ClCl ⇌ C#Cc1nc(N)ccc1Cl + Cl: -114, -112